Electron affinities of radicals, calculated (isolated molecules, 298.15 K, from a machine-learned potential, ±0.5 kcal/mol)

radical                             anion                                electron affinity (kcal/mol)
NC(=O)[C]1CC(=O)N([N+](=O)[O-])C1   NC(=O)[C-]1CC(=O)N([N+](=O)[O-])C1   53.5
NC(=O)C1[CH]C(=O)N([N+](=O)[O-])C1  NC(=O)C1[CH-]C(=O)N([N+](=O)[O-])C1  68.6
[NH]C(=O)C1CC(=O)N([N+](=O)[O-])C1  [NH-]C(=O)C1CC(=O)N([N+](=O)[O-])C1  86.4